# Calculated enthalpies of isomers of C8H16BN5O5 (isolated molecules, 298.15 K, machine-learned potential, ±0.013 eV)

isomer                                       enthalpy above the lowest of these (eV)
CC(=O)N[C@H]1NC[C@H](B(O/C=N\O)OC(N)=O)CN1   0.000
CC(=O)N[C@H]1NC[C@@H](B(O/C=N\O)OC(N)=O)CN1  0.152
CC(=O)N[C@H]1NC[C@@H](B(O/C=N/O)OC(N)=O)CN1  0.234
CC(=O)N[C@H]1NC[C@H](B(O/C=N/O)OC(N)=O)CN1   0.253